Conformers (computed, isolated molecules, atoms numbered as in the SMILES, hydrogens last, ±0.004 eV)

COC(=O)c1cccc(C(=O)OC[N+](=O)[O-])c1:

conformer: shape | relative energy (eV)
1: C1-O2-C3-O4 0°; O2-C3-C5-C6 -179°; C8-C9-C10-O11 0°; C9-C10-O12-C13 176°; C10-O12-C13-N14 -79° | 0.000
2: C1-O2-C3-O4 0°; O2-C3-C5-C6 -178°; C8-C9-C10-O11 4°; C9-C10-O12-C13 -177°; C10-O12-C13-N14 81° | 0.000
3: C1-O2-C3-O4 0°; O2-C3-C5-C6 1°; C8-C9-C10-O11 1°; C9-C10-O12-C13 177°; C10-O12-C13-N14 -79° | 0.003
4: C1-O2-C3-O4 0°; O2-C3-C5-C6 -178°; C8-C9-C10-O11 179°; C9-C10-O12-C13 176°; C10-O12-C13-N14 -80° | 0.005
5: C1-O2-C3-O4 0°; O2-C3-C5-C6 -2°; C8-C9-C10-O11 174°; C9-C10-O12-C13 177°; C10-O12-C13-N14 -81° | 0.023

O=S(=O)(N[C@H](O)Cc1nn[nH]c1CO)c1ccccc1:

1: O1-S2-N4-C5 165°; S2-N4-C5-O6 -83°; N4-C5-O6-H23 66°; N4-C5-C7-C8 -67°; C5-C7-C8-N9 -77°; hydrogen bond O6-H···O3 2.26 Å | 0.000
2: O1-S2-N4-C5 -55°; S2-N4-C5-O6 -163°; N4-C5-O6-H23 -83°; N4-C5-C7-C8 55°; C5-C7-C8-N9 59°; hydrogen bond O6-H···N9 1.99 Å | 0.022
3: O1-S2-N4-C5 -177°; S2-N4-C5-O6 -136°; N4-C5-O6-H23 48°; N4-C5-C7-C8 55°; C5-C7-C8-N9 -86° | 0.045
4: O1-S2-N4-C5 -178°; S2-N4-C5-O6 -137°; N4-C5-O6-H23 49°; N4-C5-C7-C8 55°; C5-C7-C8-N9 -86° | 0.046
5: O1-S2-N4-C5 -177°; S2-N4-C5-O6 -135°; N4-C5-O6-H23 50°; N4-C5-C7-C8 55°; C5-C7-C8-N9 -89° | 0.054